# Computed bond dissociation enthalpies (isolated molecules, 298.15 K, ±0.02 eV)

## Fc1cccc(NCS)c1

bond: radicals formed; bond dissociation enthalpy (eV)
- C-S: [CH2]Nc1cccc(F)c1 + [SH]; 2.902
- C-N: [NH]c1cccc(F)c1 + [CH2]S; 2.988
- S-H: Fc1cccc(NC[S])c1 + [H]; 3.813
- C-H: Fc1cccc(N[CH]S)c1 + [H]; 3.869
- N-H: Fc1cccc([N]CS)c1 + [H]; 3.916
- C-N: Fc1c[c]ccc1 + [NH]CS; 4.394
- C-H: Fc1c[c]cc(NCS)c1 + [H]; 4.897
- C-H: Fc1cc[c]c(NCS)c1 + [H]; 4.907
- C-H: Fc1[c]c(NCS)ccc1 + [H]; 4.981
- C-H: Fc1[c]ccc(NCS)c1 + [H]; 5.043
- C-F: [F] + SCNc1c[c]ccc1; 5.492

## N#CCNc1cccc(Br)c1

- C-N: [CH2]C#N + [NH]c1cccc(Br)c1; 2.766
- C-H: N#C[CH]Nc1cccc(Br)c1 + [H]; 3.557
- C-Br: N#CCNc1c[c]ccc1 + [Br]; 3.558
- N-H: N#CC[N]c1cccc(Br)c1 + [H]; 3.893
- C-N: N#CC[NH] + Brc1c[c]ccc1; 4.392
- C-C: [C]#N + [CH2]Nc1cccc(Br)c1; 4.696
- C-H: N#CCNc1c[c]cc(Br)c1 + [H]; 4.895
- C-H: N#CCNc1[c]ccc(Br)c1 + [H]; 4.903
- C-H: N#CCNc1[c]c(Br)ccc1 + [H]; 4.931
- C-H: N#CCNc1cc[c]c(Br)c1 + [H]; 4.995

## N#CCNc1cccc(C(=O)O)c1

- C-N: [CH2]C#N + [NH]c1cccc(C(=O)O)c1; 2.779
- C-H: N#C[CH]Nc1cccc(C(=O)O)c1 + [H]; 3.558
- N-H: N#CC[N]c1cccc(C(=O)O)c1 + [H]; 3.892
- C-N: N#CC[NH] + O=C(O)c1c[c]ccc1; 4.407
- C-C: N#CCNc1c[c]ccc1 + O=[C]O; 4.635
- C-C: [C]#N + [CH2]Nc1cccc(C(=O)O)c1; 4.696
- O-H: N#CCNc1cccc(C([O])=O)c1 + [H]; 4.756
- C-O: N#CCNc1cccc([C]=O)c1 + [OH]; 4.758
- C-H: N#CCNc1[c]ccc(C(=O)O)c1 + [H]; 4.880
- C-H: N#CCNc1c[c]cc(C(=O)O)c1 + [H]; 4.905
- C-H: N#CCNc1[c]c(C(=O)O)ccc1 + [H]; 4.958
- C-H: N#CCNc1cc[c]c(C(=O)O)c1 + [H]; 4.985

## N#CCNc1cccc(C(F)(F)F)c1

- C-N: [CH2]C#N + [NH]c1cccc(C(F)(F)F)c1; 2.782
- C-H: N#C[CH]Nc1cccc(C(F)(F)F)c1 + [H]; 3.569
- N-H: N#CC[N]c1cccc(C(F)(F)F)c1 + [H]; 3.908
- C-N: N#CC[NH] + FC(F)(F)c1c[c]ccc1; 4.410
- C-C: [C]#N + [CH2]Nc1cccc(C(F)(F)F)c1; 4.693
- C-C: N#CCNc1c[c]ccc1 + F[C](F)F; 4.787
- C-H: N#CCNc1[c]ccc(C(F)(F)F)c1 + [H]; 4.892
- C-H: N#CCNc1c[c]cc(C(F)(F)F)c1 + [H]; 4.916
- C-H: N#CCNc1[c]c(C(F)(F)F)ccc1 + [H]; 4.941
- C-H: N#CCNc1cc[c]c(C(F)(F)F)c1 + [H]; 4.996
- C-F: N#CCNc1cccc([C](F)F)c1 + [F]; 5.160

## N#CCNc1cccc(C(N)=O)c1

- C-N: [CH2]C#N + [NH]c1cccc(C(N)=O)c1; 2.775
- C-H: N#C[CH]Nc1cccc(C(N)=O)c1 + [H]; 3.561
- N-H: N#CC[N]c1cccc(C(N)=O)c1 + [H]; 3.856
- C-N: N#CCNc1cccc([C]=O)c1 + [NH2]; 4.280
- C-C: N#CCNc1c[c]ccc1 + N[C]=O; 4.384
- C-N: N#CC[NH] + NC(=O)c1c[c]ccc1; 4.426
- C-C: [C]#N + [CH2]Nc1cccc(C(N)=O)c1; 4.707
- N-H: N#CCNc1cccc(C([NH])=O)c1 + [H]; 4.808
- C-H: N#CCNc1[c]c(C(N)=O)ccc1 + [H]; 4.814
- C-H: N#CCNc1cc[c]c(C(N)=O)c1 + [H]; 4.866
- C-H: N#CCNc1[c]ccc(C(N)=O)c1 + [H]; 4.893
- C-H: N#CCNc1c[c]cc(C(N)=O)c1 + [H]; 4.896

## N#CCNc1cccc(C=O)c1

- C-N: [CH2]C#N + [NH]c1cccc(C=O)c1; 2.781
- C-H: N#C[CH]Nc1cccc(C=O)c1 + [H]; 3.567
- N-H: N#CC[N]c1cccc(C=O)c1 + [H]; 3.905
- C-H: N#CCNc1cccc([C]=O)c1 + [H]; 3.960
- C-C: N#CCNc1c[c]ccc1 + [CH]=O; 4.305
- C-N: N#CC[NH] + O=Cc1c[c]ccc1; 4.409
- C-C: [C]#N + [CH2]Nc1cccc(C=O)c1; 4.696
- C-H: N#CCNc1[c]ccc(C=O)c1 + [H]; 4.883
- C-H: N#CCNc1c[c]cc(C=O)c1 + [H]; 4.905
- C-H: N#CCNc1[c]c(C=O)ccc1 + [H]; 4.934
- C-H: N#CCNc1cc[c]c(C=O)c1 + [H]; 4.967

## N#CCNc1cccc(CN)c1

- C-N: [CH2]C#N + [NH]c1cccc(CN)c1; 2.746
- C-N: [CH2]c1cccc(NCC#N)c1 + [NH2]; 3.184
- C-H: N#CCNc1cccc([CH]N)c1 + [H]; 3.499
- C-H: N#C[CH]Nc1cccc(CN)c1 + [H]; 3.522
- N-H: N#CC[N]c1cccc(CN)c1 + [H]; 3.837
- C-C: N#CCNc1c[c]ccc1 + [CH2]N; 4.149
- N-H: N#CCNc1cccc(C[NH])c1 + [H]; 4.330
- C-N: N#CC[NH] + NCc1c[c]ccc1; 4.408
- C-C: [C]#N + [CH2]Nc1cccc(CN)c1; 4.717
- C-H: N#CCNc1[c]c(CN)ccc1 + [H]; 4.861
- C-H: N#CCNc1[c]ccc(CN)c1 + [H]; 4.881
- C-H: N#CCNc1c[c]cc(CN)c1 + [H]; 4.882
- C-H: N#CCNc1cc[c]c(CN)c1 + [H]; 4.929

## N#CCNc1cccc(CO)c1

- C-N: [CH2]C#N + [NH]c1cccc(CO)c1; 2.727
- C-O: [CH2]c1cccc(NCC#N)c1 + [OH]; 3.510
- C-H: N#C[CH]Nc1cccc(CO)c1 + [H]; 3.527
- C-H: N#CCNc1cccc([CH]O)c1 + [H]; 3.594
- N-H: N#CC[N]c1cccc(CO)c1 + [H]; 3.846
- C-C: N#CCNc1c[c]ccc1 + [CH2]O; 4.289
- C-N: N#CC[NH] + OCc1c[c]ccc1; 4.377
- O-H: N#CCNc1cccc(C[O])c1 + [H]; 4.523
- C-C: [C]#N + [CH2]Nc1cccc(CO)c1; 4.689
- C-H: N#CCNc1c[c]cc(CO)c1 + [H]; 4.887
- C-H: N#CCNc1[c]c(CO)ccc1 + [H]; 4.887
- C-H: N#CCNc1[c]ccc(CO)c1 + [H]; 4.890
- C-H: N#CCNc1cc[c]c(CO)c1 + [H]; 4.928